Proton affinities (calculated, gas phase, 298.15 K, ±2 kJ/mol):

CC(CCCO)OC(=O)CBr

ion formed,atom,proton affinity (kJ/mol)
CC(CCCO)OC(=[OH+])CBr,O,885.0
CC(CCC[OH2+])OC(=O)CBr,O,873.7

Cc1ccc2ccc(C=O)cc2n1

ion formed,atom,proton affinity (kJ/mol)
Cc1ccc2ccc(C=O)cc2[nH+]1,N,944.8
Cc1ccc2ccc(C=[OH+])cc2n1,O,853.5

OC1CCCC1O

ion formed,atom,proton affinity (kJ/mol)
OC1CCCC1[OH2+],O,836.7

CC#CCS(=O)(=O)O

ion formed,atom,proton affinity (kJ/mol)
CC#CCS(=O)(O)=[OH+],O,771.1
CC#CCS(=O)(=O)[OH2+],O,711.5

O=C(NCC1CC1)c1ccccc1

ion formed,atom,proton affinity (kJ/mol)
[OH+]=C(NCC1CC1)c1ccccc1,O,923.8

CSSCN

ion formed,atom,proton affinity (kJ/mol)
CSSC[NH3+],N,899.3